## Geometry, calculated (gas phase, Å, at the energy minimum)

18
C7H8O3
C 0.193 0.525 1.911
C 0.700 1.742 2.097
H 0.430 0.846 -0.888
O -0.404 -0.879 -3.358
H 1.663 1.881 2.566
H 1.476 -2.451 -2.597
C -0.394 0.207 -1.211
O -1.178 -1.727 -0.070
H -1.620 1.208 1.019
C 0.075 -0.768 -2.255
H -1.182 0.832 -1.631
C -1.134 0.260 1.260
H 0.160 2.630 1.792
C -0.936 -0.544 -0.007
H 0.754 -0.347 2.223
H -1.780 -0.323 1.915
O 1.917 -1.445 -0.888
C 1.258 -1.648 -1.876

Structure: C=CCC(=O)CC(=O)C=O

31
C14H14O3
C -0.002 -1.502 -1.142
H 3.739 -2.425 -1.400
H -1.857 4.331 2.486
C -2.591 3.533 2.586
H 3.784 -4.579 -2.134
H -1.053 -1.266 -1.065
C 2.691 -2.179 -1.337
H 3.011 -0.648 0.127
C 2.279 -1.170 -0.472
O 2.030 -3.851 -2.972
C -0.985 1.900 1.522
O -0.146 2.324 2.333
H -2.419 3.080 3.562
H -3.100 1.685 1.580
C -5.060 4.531 2.464
C -3.941 4.089 2.531
C -2.373 2.494 1.493
O 1.510 0.656 1.379
H 1.117 1.385 1.931
C 0.547 0.265 0.555
H 3.998 -3.408 -3.460
C 3.389 -4.233 -3.090
H -2.533 2.938 0.507
C -0.690 0.850 0.584
C 0.393 -2.507 -2.001
H -1.455 0.541 -0.108
H -6.043 4.928 2.415
C 1.744 -2.851 -2.105
H 3.407 -5.048 -3.806
H -0.327 -3.049 -2.598
C 0.938 -0.812 -0.364

Structure: C#CCCC(=O)/C=C(\O)c1ccc(OC)cc1

10
C4H3NO2
H 1.594 -0.342 -0.337
C -1.007 0.818 1.199
H 1.035 1.337 -0.239
C 0.727 0.310 -0.452
H 0.886 0.214 -2.389
C -0.314 -0.109 0.548
O 0.172 0.201 -1.749
N -0.874 -2.601 0.904
O -1.575 1.646 1.764
C -0.645 -1.475 0.752

Structure: N#CC(=C=O)CO

27
C10H15NO
H 0.007 0.285 -2.720
H 0.083 -3.100 -0.355
C -0.142 -2.963 1.774
H -0.439 2.918 -0.620
H 0.631 0.931 0.181
N 1.702 3.262 -0.602
H 2.296 3.935 -1.063
H 1.401 2.295 -2.416
H -0.517 -2.565 3.851
C -1.432 -0.557 1.277
C 0.152 -0.014 -1.679
C -0.944 -1.302 0.203
C -0.296 -2.508 0.469
C 1.598 2.024 -1.378
H -1.237 -1.639 -1.881
C -1.280 -1.007 2.583
H -1.950 -0.147 -1.282
H -1.666 -0.418 3.403
O -0.746 2.040 -0.878
C 0.416 1.228 -0.855
H 2.110 3.078 0.305
H 1.036 -0.656 -1.636
H 0.357 -3.904 1.961
H 2.501 1.406 -1.351
C -1.078 -0.796 -1.207
H -1.927 0.385 1.078
C -0.633 -2.212 2.836

Structure: NC[C@@H](O)CCc1ccccc1

24
C8H9N5O2
H 3.845 -0.695 2.312
H 1.288 -0.836 -2.533
O -2.820 0.384 2.703
H 1.591 1.638 -0.284
O -1.027 -0.228 1.041
N 1.287 -0.289 0.571
C 0.377 -0.277 -2.403
C -1.072 -0.874 2.226
H -0.324 -1.626 2.435
C 3.059 -0.346 1.665
C -0.035 -0.685 0.136
N 1.989 -1.079 1.423
C 1.959 0.860 0.362
N -1.391 0.995 -2.805
C -1.448 0.681 -1.477
C -0.288 0.421 -3.378
H -3.400 0.461 3.464
H -0.020 -1.776 0.128
H -0.067 0.555 -4.421
C -0.361 -0.110 -1.197
H -2.235 1.030 -0.835
H -2.059 1.567 -3.286
N -1.941 -0.628 3.119
N 3.092 0.859 1.034

Structure: O/N=C\O[C@@H](c1cc[nH]c1)n1cncn1

33
C10H14F2N4O3
H 0.994 1.632 -0.910
H 1.784 1.238 2.038
C 2.394 -0.648 1.548
C -2.562 -0.233 -1.755
O 2.110 -1.496 0.443
C -0.531 -1.138 2.173
H -1.056 1.441 2.319
C -1.210 -0.333 -1.428
C -0.299 0.054 -2.412
F 1.765 2.028 -2.703
H 2.470 -1.319 2.408
N -0.726 -0.807 -0.214
C 0.343 0.010 2.714
C -0.740 0.480 -3.653
H -3.950 0.303 -3.290
H -0.884 1.113 3.898
H -0.014 0.761 -4.404
H -3.318 -0.497 -1.036
C -2.905 0.221 -3.022
H 0.100 -1.986 1.905
H 0.256 -1.058 -0.168
H 3.354 -0.155 1.401
N 1.379 0.360 1.745
H 2.442 -1.068 -0.350
C 1.593 1.163 -1.689
O 1.067 -0.019 -2.139
F 2.816 0.868 -1.209
H 0.796 -0.351 3.646
H -1.222 -1.444 2.956
N -0.370 1.228 3.035
N -2.031 0.568 -3.971
O -2.480 -0.226 1.130
C -1.363 -0.692 0.995

Structure: N[C@@H](CC(=O)Nc1ccncc1OC(F)F)NCO